Distorted molecules, calculated positions (bohr) and forces (hartree/bohr, ±0.00018). Atoms in the order of the SMILES, hydrogens last

CC(=O)O/C=C\[C@@H]1C[C@@H]1c1cccs1:

Energy above the relaxed shape: 0.0125 hartree

26
positions, forces
C 2.172 6.930 -5.708 0.0003 -0.0006 0.0004
C -0.139 5.639 -4.711 -0.0010 0.0001 -0.0003
O -2.274 6.379 -4.921 0.0011 -0.0004 0.0001
O 0.510 3.464 -3.505 0.0004 0.0006 0.0002
C -1.437 2.050 -2.473 -0.0005 -0.0001 0.0000
C -0.914 -0.037 -1.175 -0.0006 0.0057 0.0022
C 1.638 -1.016 -0.688 -0.0148 0.0216 -0.0005
C 1.911 -3.762 -0.618 0.0995 -0.0356 -0.0433
C 2.171 -2.431 1.762 -0.0101 0.0084 0.0243
C 0.144 -2.818 3.639 -0.0009 0.0053 0.0043
C -1.373 -4.883 3.987 0.0000 -0.0002 -0.0001
C -3.155 -4.564 5.976 0.0003 0.0001 -0.0002
C -2.961 -2.255 7.107 0.0007 0.0002 -0.0003
S -0.629 -0.463 5.753 -0.0007 -0.0006 0.0004
H 3.178 5.665 -6.980 -0.0001 0.0002 0.0002
H 3.434 7.382 -4.148 -0.0001 0.0000 -0.0002
H 1.622 8.639 -6.691 0.0000 0.0003 -0.0002
H -3.306 2.777 -2.813 -0.0004 -0.0001 -0.0005
H -2.506 -1.067 -0.412 0.0001 -0.0002 0.0000
H 3.168 0.148 -1.373 0.0003 -0.0034 -0.0020
H 3.841 -4.523 -1.477 -0.0438 0.0154 0.0184
H 0.459 -5.011 -1.046 -0.0295 -0.0137 -0.0017
H 4.029 -2.093 2.542 0.0007 -0.0033 -0.0019
H -1.202 -6.579 2.865 -0.0002 0.0001 0.0001
H -4.507 -5.982 6.540 0.0000 -0.0001 0.0000
H -4.055 -1.516 8.652 -0.0004 0.0001 0.0005

Bond to hydrogen, length, relaxed length, force on H away from its neighbour:
C1–H15 2.057 2.057 -0.0003
C1–H16 2.057 2.057 -0.0002
C1–H17 2.047 2.047 0.0003
C5–H18 2.034 2.034 0.0004
C6–H19 2.044 2.044 0.0000
C7–H20 2.041 2.041 -0.0010
C8–H21 2.245 2.039 -0.0499
C8–H22 1.963 2.041 0.0309
C9–H23 2.043 2.043 -0.0006
C11–H24 2.041 2.041 -0.0002
C12–H25 2.039 2.039 0.0001
C13–H26 2.032 2.032 0.0006

C=CC[C@@](N)(C#N)CC#CC:

Energy above the relaxed shape: 0.3732 hartree

23
positions, forces
C -3.423 -5.752 -2.966 -0.0202 0.1171 -0.1469
C -3.724 -3.227 -3.174 0.0285 -0.0686 0.2030
C -3.369 -1.260 -0.562 0.0037 -0.1494 -0.0277
C -0.799 -0.097 -0.655 0.0074 0.0002 0.0762
N 1.139 -2.085 0.130 0.0592 0.0037 -0.0891
C -0.310 1.624 -2.770 -0.1758 -0.3150 0.4142
N 0.367 2.653 -4.225 0.1851 0.3004 -0.4176
C -0.795 1.482 1.895 -0.1013 -0.0447 -0.1080
C 1.130 2.886 2.169 0.2294 0.1240 0.0563
C 3.180 3.859 2.833 -0.1994 -0.1168 -0.0669
C 5.213 5.096 3.026 0.2286 0.0047 0.1452
H -3.493 -6.630 -4.776 0.0020 -0.0157 -0.0100
H -3.353 -6.800 -1.552 0.0072 -0.0832 0.1326
H -3.577 -2.269 -4.646 0.0033 0.0768 -0.1392
H -3.760 -2.802 1.192 0.0189 0.0523 -0.0443
H -5.007 -0.353 -0.967 -0.0402 0.0539 0.0048
H 3.258 -1.084 0.424 -0.0861 -0.0342 -0.0190
H 1.279 -3.256 -1.748 0.0068 0.0344 0.0675
H -1.050 0.309 3.304 -0.0223 -0.0634 0.0697
H -2.229 2.741 1.609 -0.0591 0.0271 0.0024
H 5.564 5.111 5.536 -0.0091 0.0190 -0.0632
H 7.538 4.157 2.978 -0.0675 0.0050 -0.0122
H 5.664 6.739 2.226 0.0008 0.0722 -0.0278

Bond to hydrogen, length, relaxed length, force on H away from its neighbour:
C1–H12 2.013 2.042 0.0158
C1–H13 1.761 2.045 0.1562
C2–H14 1.762 2.049 0.1583
C3–H15 2.368 2.061 -0.0700
C3–H16 1.916 2.064 0.0589
N5–H17 2.362 1.914 -0.0941
N5–H18 2.218 1.912 -0.0749
C8–H19 1.851 2.061 0.0963
C8–H20 1.930 2.062 0.0612
C11–H21 2.534 2.057 -0.0637
C11–H22 2.508 2.057 -0.0642
C11–H23 1.882 2.056 0.0750